**Calculated bond lengths and angles (gas phase, atoms numbered as in the SMILES, hydrogens last)**

C#CCSSCc1ccccc1:

bond: length (Å)
C1#C2: 1.205
C2-C3: 1.453
C3-S4: 1.835
S4-S5: 2.026
S5-C6: 1.832
C6-C7: 1.494
C7:C8: 1.393
C8:C9: 1.392
C9:C10: 1.389
C10:C11: 1.393
C11:C12: 1.388
C12:C7: 1.396

angle: value (degrees)
C1-C2-C3: 178.0
C2-C3-S4: 107.9
C3-S4-S5: 102.3
S4-S5-C6: 103.1
S5-C6-C7: 112.7
C6-C7-C8: 120.2
C6-C7-C12: 120.6
C8-C7-C12: 119.1
C7-C8-C9: 120.5
C8-C9-C10: 120.1
C9-C10-C11: 119.7
C10-C11-C12: 120.1
C11-C12-C7: 120.5

C#CCSSCc1ccncc1:

bond: length (Å)
C1#C2: 1.205
C2-C3: 1.454
C3-S4: 1.835
S4-S5: 2.026
S5-C6: 1.830
C6-C7: 1.493
C7:C8: 1.390
C8:C9: 1.392
C9:N10: 1.334
N10:C11: 1.338
C11:C12: 1.387
C12:C7: 1.394

angle: value (degrees)
C1-C2-C3: 177.6
C2-C3-S4: 107.6
C3-S4-S5: 102.5
S4-S5-C6: 103.2
S5-C6-C7: 112.5
C6-C7-C8: 121.0
C6-C7-C12: 121.4
C8-C7-C12: 117.5
C7-C8-C9: 119.0
C8-C9-N10: 123.8
C9-N10-C11: 116.7
N10-C11-C12: 123.8
C11-C12-C7: 119.1

C1CC(CSSCC2CCC2)C1:

bond: length (Å)
C1-C2: 1.545
C2-C3: 1.544
C3-C4: 1.507
C4-S5: 1.818
S5-S6: 2.034
S6-C7: 1.820
C7-C8: 1.507
C8-C9: 1.548
C9-C10: 1.545
C10-C11: 1.545
C3-C12: 1.548
C12-C1: 1.544
C11-C8: 1.543

angle: value (degrees)
C2-C1-C12: 88.2
C1-C2-C3: 88.1
C2-C3-C4: 119.2
C2-C3-C12: 88.1
C4-C3-C12: 118.4
C3-C4-S5: 114.2
C4-S5-S6: 103.2
S5-S6-C7: 103.6
S6-C7-C8: 113.2
C7-C8-C9: 118.2
C7-C8-C11: 118.7
C9-C8-C11: 88.4
C8-C9-C10: 88.0
C9-C10-C11: 88.4

C=C(C)CSSC:

bond: length (Å)
C1=C2: 1.335
C2-C3: 1.498
C2-C4: 1.495
C4-S5: 1.829
S5-S6: 2.029
S6-C7: 1.810

angle: value (degrees)
C1-C2-C3: 122.8
C1-C2-C4: 120.4
C3-C2-C4: 116.8
C2-C4-S5: 113.8
C4-S5-S6: 103.0
S5-S6-C7: 103.0

C=C(C)CSSCC:

bond: length (Å)
C1=C2: 1.335
C2-C3: 1.499
C2-C4: 1.495
C4-S5: 1.829
S5-S6: 2.029
S6-C7: 1.819
C7-C8: 1.516

angle: value (degrees)
C1-C2-C3: 122.8
C1-C2-C4: 120.4
C3-C2-C4: 116.7
C2-C4-S5: 113.8
C4-S5-S6: 102.9
S5-S6-C7: 103.6
S6-C7-C8: 113.6

C=C(C)CSSCC(=C)C:

bond: length (Å)
C1=C2: 1.335
C2-C3: 1.498
C2-C4: 1.495
C4-S5: 1.831
S5-S6: 2.026
S6-C7: 1.830
C7-C8: 1.495
C8=C9: 1.335
C8-C10: 1.498

angle: value (degrees)
C1-C2-C3: 122.8
C1-C2-C4: 120.4
C3-C2-C4: 116.9
C2-C4-S5: 113.4
C4-S5-S6: 103.9
S5-S6-C7: 102.6
S6-C7-C8: 113.4
C7-C8-C9: 120.5
C7-C8-C10: 116.5
C9-C8-C10: 123.0